Geometry and vibrations, computed (isolated molecules, Å, at the energy minimum):

N#CCCC(=O)O/N=C/CCO, C7H10N2O3:

Harmonic vibrations (cm^-1): 26, 36, 52, 63, 97, 110, 145, 187, 222, 254, 311, 341, 366, 387, 460, 514, 528, 575, 646, 724, 787, 841, 894, 934, 945, 965, 988, 1031, 1045, 1081, 1087, 1115, 1167, 1200, 1223, 1264, 1314, 1321, 1351, 1399, 1410, 1415, 1436, 1460, 1472, 1483, 1511, 1696, 1835, 2301, 3032, 3033, 3071, 3076, 3085, 3108, 3113, 3126, 3135, 3792
Zero-point energy: 452.1 kJ/mol
Entropy at 298.15 K (vibrations below 60 cm^-1 counted as 60): 482.7 J/(mol K)
Rotational constants (GHz): 3.410, 0.299, 0.279

22
N#CCCC(=O)O/N=C/CCO
N -0.191 6.044 -0.407
C -0.587 4.962 -0.325
C -1.056 3.581 -0.220
C 0.119 2.610 -0.170
C -0.376 1.190 -0.071
O -1.521 0.848 -0.067
O 0.698 0.355 0.001
N 0.306 -0.999 0.158
C 1.321 -1.754 0.021
C 1.152 -3.231 0.159
C -0.259 -3.662 0.532
O -1.210 -3.334 -0.457
H -1.698 3.358 -1.069
H -1.668 3.481 0.674
H 0.741 2.702 -1.060
H 0.764 2.817 0.684
H 2.299 -1.335 -0.207
H 1.441 -3.694 -0.788
H 1.860 -3.589 0.911
H -0.280 -4.745 0.633
H -0.533 -3.229 1.498
H -1.322 -2.378 -0.430

N#CCCC(=O)O/N=C\CCO, C7H10N2O3:

Harmonic vibrations (cm^-1): 19, 38, 96, 115, 134, 158, 163, 192, 215, 270, 299, 372, 417, 428, 529, 544, 556, 592, 638, 687, 797, 840, 866, 899, 928, 967, 994, 1017, 1046, 1071, 1092, 1118, 1202, 1218, 1227, 1286, 1296, 1326, 1344, 1372, 1376, 1411, 1446, 1471, 1477, 1496, 1515, 1692, 1842, 2308, 3034, 3071, 3073, 3079, 3093, 3121, 3134, 3136, 3170, 3765
Zero-point energy: 455.0 kJ/mol
Entropy at 298.15 K (vibrations below 60 cm^-1 counted as 60): 462.5 J/(mol K)
Rotational constants (GHz): 1.172, 0.751, 0.504

22
N#CCCC(=O)O/N=C\CCO
N -0.597 -2.272 0.282
C 0.314 -1.867 0.866
C 1.475 -1.367 1.602
C 2.468 -0.605 0.722
C 2.042 0.774 0.266
O 2.804 1.633 -0.057
O 0.685 0.860 0.248
N 0.225 2.153 -0.158
C -1.031 2.099 -0.380
C -1.928 0.907 -0.314
C -1.821 0.066 -1.592
O -2.648 -1.070 -1.530
H 1.974 -2.227 2.047
H 1.116 -0.738 2.414
H 2.697 -1.183 -0.174
H 3.403 -0.471 1.261
H -1.426 3.061 -0.684
H -1.657 0.282 0.535
H -2.960 1.230 -0.190
H -2.152 0.653 -2.449
H -0.777 -0.209 -1.756
H -2.207 -1.707 -0.957